Isomers, computed (isolated molecules, 298.15 K, machine-learned potential, ±1.3 kJ/mol)

C16H19NO2S2

isomer: relative enthalpy (kJ/mol)
Cc1csc(OC(=O)[C@]23CSCC[C@@H]2CC[C@@H](C#N)C3)c1: 0
Cc1csc(OC(=O)[C@]23CSCC[C@H]2CC[C@@H](C#N)C3)c1: 8
Cc1csc(OC(=O)[C@]23CSCC[C@H]2CC[C@H](C#N)C3)c1: 27
Cc1csc(OC(=O)[C@]23CSCC[C@@H]2CC[C@H](C#N)C3)c1: 2

C11H12N6O2S

N[C@H]1CSC[C@H](Oc2ccn(C#Cc3nnno3)n2)C1: 0
N[C@H]1CSC[C@@H](Oc2ccn(C#Cc3nnno3)n2)C1: 2